Computed reaction thermochemistry (isolated molecules, 298.15 K, machine-learned potential, ±0.6 kcal/mol)

| reaction | type | reaction enthalpy (kcal/mol) | ΔG (kcal/mol) | log10 K |
| --- | --- | --- | --- | --- |
| CSCNCC(C)(C)C + C = CC(C)(C)C + CNCSC | exchange of groups with methane | 4.0 | 3.0 | -2.2 |
| C[Si](C)(C)c1ccccc1CC(=O)C1(O)CS1 + OO = C[Si](C)(C)c1ccccc1CC(=O)C1(O)CS1=O + O | oxidation of the sulfur atom with hydrogen peroxide | -51.6 | -50.4 | 37.0 |
| C#Cc1cnc(C=C)nc1 + O = C#Cc1cnc(CCO)nc1 | addition of water to the C=C bond | -8.8 | 2.6 | -1.9 |
| CP(C)CC(=O)C(F)(F)F + O = CP(C)CC(O)(O)C(F)(F)F | hydration of the carbonyl group | -11.8 | -0.2 | 0.1 |
| C=CCC(C=C)OC=Cc1ccncc1 + O[N+](=O)[O-] = C=CCC(C=C)OC=Cc1ccnc([N+](=O)[O-])c1 + O | nitration of the aromatic ring with nitric acid | -28.4 | -27.1 | 19.9 |
| FC(F)(F)c1ccc2cccc(S)c2c1 + ClCl = FC(F)(F)c1ccc2c(Cl)ccc(S)c2c1 + Cl | chlorination of the aromatic ring | -28.4 | -27.9 | 20.5 |
| CC(CCN(C)C)C(=O)O = CCCCN(C)C + O=C=O | loss of carbon dioxide | -3.2 | -15.6 | 11.5 |
| CC(=O)c1ccn[nH]1 + ClCl = O=C(CCl)c1ccn[nH]1 + Cl | chlorination of a saturated carbon | -23.4 | -22.8 | 16.7 |